Deprotonation enthalpies of N#CC1(CN)CCNCCC1C(=O)Cc1ccsc1C=O (computed, isolated molecules, 298.15 K, ±0.7 kcal/mol)

ion formed: atom; deprotonation enthalpy (kcal/mol)
N#CC1(CN)CCNCCC1C(=O)[CH-]c1ccsc1C=O: C; 334.3